**Conformers of C1C[C@@H]2CC[C@@]23CC[C@@H]3N1 (calculated, isolated molecules, atoms numbered as in the SMILES, hydrogens last, from a machine-learned potential, ±0.1 kcal/mol)**

conformer: shape; ΔE (kcal/mol)
1: differs in other angles; 0.00
2: differs in other angles; 1.53